## Computed reaction enthalpies from bond strengths (isolated molecules, 298.15 K, bond dissociation enthalpies in kJ/mol, ±2 kJ/mol)

CC(C)n1nnnc1F + hydrogen ([H][H]) -> Fc1nnn[nH]1 + propane (CCC): ΔH -21 kJ/mol
  broken: N-C in CC(C)n1nnnc1F 398, H-H in hydrogen ([H][H]) 435
  formed: N-H in Fc1nnn[nH]1 442, C-H in propane (CCC) 412

CC(C)(C)N1CCC(C(=O)O)CC1 + methane (C) -> CN1CCC(C(=O)O)CC1 + isobutane (CC(C)C): ΔH 12 kJ/mol
  broken: N-C in CC(C)(C)N1CCC(C(=O)O)CC1 319, C-H in methane (C) 438
  formed: N-C in CN1CCC(C(=O)O)CC1 340, C-H in isobutane (CC(C)C) 405

NC(=O)c1ccc(C2CC2)o1 + hydrogen peroxide (OO) -> NC(=O)c1oc(C2CC2)cc1O + water (O): ΔH -293 kJ/mol
  broken: C-H in NC(=O)c1ccc(C2CC2)o1 505, O-O in hydrogen peroxide (OO) 210
  formed: C-O in NC(=O)c1oc(C2CC2)cc1O 512, H-O in water (O) 496